**Effects of one substituent, calculated (isolated molecules, 298.15 K, from a machine-learned potential, ±2 kJ/mol)**

**Bond dissociation enthalpy**

| substituent | molecule | product | bond dissociation enthalpy (kJ/mol) |
| --- | --- | --- | --- |
| dimethylamino | CCOC(=O)NCN(C)C | CC[O] + CN(C)CN[C]=O | 414.9 |
| cyclopropyl | CCOC(=O)NCC1CC1 | CC[O] + O=[C]NCC1CC1 | 415.0 |
| ethyl | CCCNC(=O)OCC | CCCN[C]=O + CC[O] | 415.6 |
| ethynyl | C#CCNC(=O)OCC | C#CCN[C]=O + CC[O] | 416.0 |
| tert-butyl | CCOC(=O)NCC(C)(C)C | CC[O] + CC(C)(C)CN[C]=O | 416.0 |
| phenyl | CCOC(=O)NCc1ccccc1 | CC[O] + O=[C]NCc1ccccc1 | 416.7 |
| acetyl | CCOC(=O)NCC(C)=O | CC[O] + CC(=O)CN[C]=O | 416.8 |
| methylthio | CCOC(=O)NCSC | CC[O] + CSCN[C]=O | 417.4 |
| formyl | CCOC(=O)NCC=O | CC[O] + O=[C]NCC=O | 418.0 |
| acetoxy | CCOC(=O)NCOC(C)=O | CC[O] + CC(=O)OCN[C]=O | 421.0 |
| trifluoromethyl | CCOC(=O)NCC(F)(F)F | CC[O] + O=[C]NCC(F)(F)F | 422.2 |
| fluoro | CCOC(=O)NCF | CC[O] + O=[C]NCF | 423.0 |

| substituent | molecule | product | bond dissociation enthalpy (kJ/mol) |
| --- | --- | --- | --- |
| 2-furyl | BrC(CC1CCC1)c1ccco1 | [Br] + [CH](CC1CCC1)c1ccco1 | 235.3 |
| methoxycarbonyl | COC(=O)C(Br)CC1CCC1 | COC(=O)[CH]CC1CCC1 + [Br] | 260.9 |
| silyl | [SiH3]C(Br)CC1CCC1 | [SiH3][CH]CC1CCC1 + [Br] | 285.0 |
| acetoxy | CC(=O)OC(Br)CC1CCC1 | CC(=O)O[CH]CC1CCC1 + [Br] | 290.8 |
| tert-butyl | CC(C)(C)C(Br)CC1CCC1 | CC(C)(C)[CH]CC1CCC1 + [Br] | 299.2 |
| H | BrCCC1CCC1 | [Br] + [CH2]CC1CCC1 | 299.7 |

**Loss of hydrogen from the alcohol**

| substituent | molecule | product | reaction enthalpy (kJ/mol) |
| --- | --- | --- | --- |
| dihydroxyboryl | OB(O)CC(O)O | O=C(O)CB(O)O + [H][H] | -0.1 |
| tert-butyl | CC(C)(C)CC(O)O | CC(C)(C)CC(=O)O + [H][H] | 1.0 |
| ethyl | CCCC(O)O | CCCC(=O)O + [H][H] | 5.2 |
| chloromethyl | OC(O)CCCl | O=C(O)CCCl + [H][H] | 10.6 |
| vinyl | C=CCC(O)O | C=CCC(=O)O + [H][H] | 14.1 |
| difluoromethyl | OC(O)CC(F)F | O=C(O)CC(F)F + [H][H] | 15.7 |
| 4-aminophenyl | Nc1ccc(CC(O)O)cc1 | Nc1ccc(CC(=O)O)cc1 + [H][H] | 16.2 |
| 4-fluorophenyl | OC(O)Cc1ccc(F)cc1 | O=C(O)Cc1ccc(F)cc1 + [H][H] | 16.6 |
| methylsulfinyl | CS(=O)CC(O)O | CS(=O)CC(=O)O + [H][H] | 16.7 |
| 4-(trifluoromethyl)phenyl | OC(O)Cc1ccc(C(F)(F)F)cc1 | O=C(O)Cc1ccc(C(F)(F)F)cc1 + [H][H] | 17.1 |
| methoxymethyl | COCCC(O)O | COCCC(=O)O + [H][H] | 17.6 |
| methylsulfonyl | CS(=O)(=O)CC(O)O | CS(=O)(=O)CC(=O)O + [H][H] | 30.9 |